Acidities, calculated (gas phase, 298.15 K, machine-learned potential, ±0.5 kcal/mol):

Cc1nn([Si](C)(C)CNN)nc1NC(=O)Nc1cncnc1

ion formed: atom; deprotonation enthalpy (kcal/mol)
- Cc1nn([Si](C)(C)CNN)nc1NC(=O)[N-]c1cncnc1: N; 333.8
- Cc1nn([Si](C)(C)CNN)nc1[N-]C(=O)Nc1cncnc1: N; 335.9
- Cc1nn([Si](C)(C)C[N-]N)nc1NC(=O)Nc1cncnc1: N; 359.7

NC(=O)c1nc(O)c[nH]1

- NC(=O)c1nc(O)c[n-]1: N; 340.9
- NC(=O)c1nc([O-])c[nH]1: O; 348.3
- [NH-]C(=O)c1nc(O)c[nH]1: N; 354.7

C1CC2CNSC2CS1

- C1CC2C[N-]SC2CS1: N; 371.8

CC(=O)NCC(C)CN(C)C

- CC(=O)[N-]CC(C)CN(C)C: N; 360.7
- [CH2-]C(=O)NCC(C)CN(C)C: C; 379.9

CC(=O)Oc1ncccc1C=O

- [CH2-]C(=O)Oc1ncccc1C=O: C; 353.1